Tautomeric equilibria (calculated, isolated molecules, 298.15 K, ±0.4 kcal/mol)

tautomer A: tautomer B; ΔH (A to B) (kcal/mol); ΔG (A to B) (kcal/mol)
- N=C1CC=C(CO)O1: Nc1ccc(CO)o1; -2.7; -3.2